# Bonds broken and formed (computed, gas phase, 298.15 K, bond dissociation enthalpies in kJ/mol, machine-learned potential, ±2 kJ/mol)

C=NOC(=O)CC + ClCl → CCl + C=NOC(=O)CCl: ΔH -63.4 kJ/mol
  broken: C-C in C=NOC(=O)CC 363.1, Cl-Cl in ClCl 242.0
  formed: C-Cl in CCl 349.7, C-Cl in C=NOC(=O)CCl 318.8

C1NC2CSCC12 + ClCl → Cl + ClC1NC2CSCC12: ΔH -143.0 kJ/mol
  broken: H-C in C1NC2CSCC12 396.0, Cl-Cl in ClCl 242.0
  formed: H-Cl in Cl 431.1, C-Cl in ClC1NC2CSCC12 349.9